Enthalpies of homolysis (computed, isolated molecules, 298.15 K, ±0.02 eV)

**CP(C)CCCCCl**

bond	radicals formed	enthalpy of homolysis (eV)
C-P	C[P]C + [CH2]CCCCl	3.143
C-P	methyl radical, [CH3] + C[P]CCCCCl	3.222
C-C	[CH2]P(C)C + [CH2]CCCl	3.650
C-Cl	[CH2]CCCP(C)C + chlorine atom, [Cl]	3.691
C-C	[CH2]CP(C)C + [CH2]CCl	3.796
C-C	[CH2]CCP(C)C + [CH2]Cl	3.850
C-H	CP(C)[CH]CCCCl + hydrogen atom, [H]	4.080
C-H	CP(C)CCC[CH]Cl + hydrogen atom, [H]	4.217
C-H	CP(C)C[CH]CCCl + hydrogen atom, [H]	4.224
C-H	[CH2]P(C)CCCCCl + hydrogen atom, [H]	4.228
C-H	CP(C)CC[CH]CCl + hydrogen atom, [H]	4.241

**NC1=CC1C1CC1**

bond	radicals formed	enthalpy of homolysis (eV)
N-H	[NH]C1=CC1C1CC1 + hydrogen atom, [H]	3.805
C-C	NC1=C[CH]1 + [CH]1CC1	4.094
C-H	NC1=C[C]1C1CC1 + hydrogen atom, [H]	4.096
C-N	amino radical, [NH2] + [C]1=CC1C1CC1	4.344
C-H	NC1=CC1[C]1CC1 + hydrogen atom, [H]	4.488
C-H	NC1=CC1C1[CH]C1 + hydrogen atom, [H]	4.697
C-H	NC1=[C]C1C1CC1 + hydrogen atom, [H]	4.741

**CP(C)c1ncon1**

bond	radicals formed	enthalpy of homolysis (eV)
C-P	methyl radical, [CH3] + C[P]c1ncon1	3.148
C-P	C[P]C + [c]1ncon1	4.069
C-H	[CH2]P(C)c1ncon1 + hydrogen atom, [H]	4.279
C-H	CP(C)c1n[c]on1 + hydrogen atom, [H]	5.138

**CCC=CCN(C)C**

bond	radicals formed	enthalpy of homolysis (eV)
C-N	[CH2]C=CCC + C[N]C	2.827
C-C	methyl radical, [CH3] + [CH2]C=CCN(C)C	3.255
C-N	CCC=CC[N]C + methyl radical, [CH3]	3.444
C-H	CCC=C[CH]N(C)C + hydrogen atom, [H]	3.476
C-H	C[CH]C=CCN(C)C + hydrogen atom, [H]	3.716
C-H	[CH2]N(C)CC=CCC + hydrogen atom, [H]	4.013
C-C	[CH]=CCC + [CH2]N(C)C	4.049
C-C	ethyl radical, [CH2]C + [CH]=CCN(C)C	4.361
C-H	[CH2]CC=CCN(C)C + hydrogen atom, [H]	4.409
C-H	CC[C]=CCN(C)C + hydrogen atom, [H]	4.699
C-H	CCC=[C]CN(C)C + hydrogen atom, [H]	4.742

**C#Cc1sc(O)cc1F**

bond	radicals formed	enthalpy of homolysis (eV)
O-H	C#Cc1sc([O])cc1F + hydrogen atom, [H]	2.984
C-O	C#Cc1s[c]cc1F + hydroxyl radical, [OH]	4.815
C-H	C#Cc1sc(O)[c]c1F + hydrogen atom, [H]	5.133
C-H	[C]#Cc1sc(O)cc1F + hydrogen atom, [H]	5.340
C-F	C#Cc1[c]cc(O)s1 + fluorine atom, [F]	5.451
C-C	[C]#C + Oc1cc(F)[c]s1	6.332

**NCCC(C=O)=NO**

bond	radicals formed	enthalpy of homolysis (eV)
N-O	[N]=C(C=O)CCN + hydroxyl radical, [OH]	2.800
C-C	[CH2]N + [CH2]C(C=O)=NO	3.083
O-H	NCCC(C=O)=N[O] + hydrogen atom, [H]	3.595
C-N	amino radical, [NH2] + [CH2]CC(C=O)=NO	3.772
C-H	NC[CH]C(C=O)=NO + hydrogen atom, [H]	3.852
C-C	NCC[C]=NO + formyl radical, [CH]=O	3.921
C-H	N[CH]CC(C=O)=NO + hydrogen atom, [H]	3.966
C-H	NCCC([C]=O)=NO + hydrogen atom, [H]	4.042
N-H	[NH]CCC(C=O)=NO + hydrogen atom, [H]	4.372
C-C	[CH2]CN + O=C[C]=NO	4.414

**OB(O)C1=CCCC1**

bond	radicals formed	enthalpy of homolysis (eV)
C-H	OB(O)C1=C[CH]CC1 + hydrogen atom, [H]	3.546
C-H	OB(O)C1=CCC[CH]1 + hydrogen atom, [H]	3.694
C-H	OB(O)C1=CC[CH]C1 + hydrogen atom, [H]	4.189
C-H	OB(O)C1=[C]CCC1 + hydrogen atom, [H]	4.840
O-H	[O]B(O)C1=CCCC1 + hydrogen atom, [H]	4.993
C-B	O[B]O + [C]1=CCCC1	5.186
B-O	hydroxyl radical, [OH] + O[B]C1=CCCC1	6.409